Computed proton affinities (isolated molecules, 298.15 K, from a machine-learned potential, ±0.02 eV)

C#CC(O)(CC1CO1)OC:

ion formed: atom; proton affinity (eV)
C#CC(O)(CC1CO1)[OH+]C: O; 8.973
C#CC([OH2+])(CC1CO1)OC: O; 8.781
C#CC(O)(CC1C[OH+]1)OC: O; 8.433

C#CC(O)(CSC)OC:

C#CC(O)(C[SH+]C)OC: S; 8.880
C#CC(O)(CSC)[OH+]C: O; 8.684